# Computed bond strengths (isolated molecules, 298.15 K, ±0.5 kcal/mol)

## C#CCC=CCC(C)(C)C

| bond | radicals formed | bond dissociation enthalpy (kcal/mol) |
| --- | --- | --- |
| C-C | C#CCC=C[CH2] + tert-butyl radical, C[C](C)C | 72.7 |
| C-H | C#C[CH]C=CCC(C)(C)C + hydrogen atom, [H] | 78.4 |
| C-C | C#CCC=CC[C](C)C + methyl radical, [CH3] | 87.6 |
| C-H | C#CCC=C[CH]C(C)(C)C + hydrogen atom, [H] | 88.9 |
| C-C | C#C[CH2] + [CH]=CCC(C)(C)C | 90.0 |
| C-H | C#CCC=CCC([CH2])(C)C + hydrogen atom, [H] | 102.4 |
| C-C | [CH]=CCC#C + [CH2]C(C)(C)C | 102.5 |
| C-H | C#CCC=[C]CC(C)(C)C + hydrogen atom, [H] | 108.3 |
| C-H | C#CC[C]=CCC(C)(C)C + hydrogen atom, [H] | 109.8 |
| C-C | [C]#C + [CH2]C=CCC(C)(C)C | 110.1 |
| C-H | [C]#CCC=CCC(C)(C)C + hydrogen atom, [H] | 133.3 |

## C#CCC=CCC(C)=O

| bond | radicals formed | bond dissociation enthalpy (kcal/mol) |
| --- | --- | --- |
| C-C | C#CCC=C[CH2] + acetyl radical, C[C]=O | 68.5 |
| C-H | C#C[CH]C=CCC(C)=O + hydrogen atom, [H] | 78.8 |
| C-H | C#CCC=C[CH]C(C)=O + hydrogen atom, [H] | 80.6 |
| C-C | C#CCC=CC[C]=O + methyl radical, [CH3] | 84.2 |
| C-C | C#C[CH2] + [CH]=CCC(C)=O | 89.4 |
| C-C | [CH]=CCC#C + [CH2]C(C)=O | 95.6 |
| C-H | C#CCC=CCC([CH2])=O + hydrogen atom, [H] | 96.3 |
| C-H | C#CCC=[C]CC(C)=O + hydrogen atom, [H] | 109.1 |
| C-H | C#CC[C]=CCC(C)=O + hydrogen atom, [H] | 109.8 |
| C-C | [C]#C + [CH2]C=CCC(C)=O | 109.9 |
| C-H | [C]#CCC=CCC(C)=O + hydrogen atom, [H] | 133.5 |

## C#CCC=CCC(C)C

| bond | radicals formed | bond dissociation enthalpy (kcal/mol) |
| --- | --- | --- |
| C-C | C#CCC=C[CH2] + isopropyl radical, C[CH]C | 73.8 |
| C-H | C#C[CH]C=CCC(C)C + hydrogen atom, [H] | 78.4 |
| C-H | C#CCC=C[CH]C(C)C + hydrogen atom, [H] | 86.3 |
| C-C | C#CCC=CC[CH]C + methyl radical, [CH3] | 89.0 |
| C-C | C#C[CH2] + [CH]=CCC(C)C | 89.8 |
| C-H | C#CCC=CC[C](C)C + hydrogen atom, [H] | 97.3 |
| C-H | C#CCC=CCC([CH2])C + hydrogen atom, [H] | 101.7 |
| C-C | [CH]=CCC#C + [CH2]C(C)C | 102.2 |
| C-H | C#CCC=[C]CC(C)C + hydrogen atom, [H] | 108.7 |
| C-H | C#CC[C]=CCC(C)C + hydrogen atom, [H] | 109.8 |
| C-C | [C]#C + [CH2]C=CCC(C)C | 110.1 |
| C-H | [C]#CCC=CCC(C)C + hydrogen atom, [H] | 133.3 |

## C#CCC=CCC=[N+]=[N-]

| bond | radicals formed | bond dissociation enthalpy (kcal/mol) |
| --- | --- | --- |
| C-C | C#CCC=C[CH2] + [CH]=[N+]=[N-] | 71.5 |
| C-H | C#CCC=C[CH]C=[N+]=[N-] + hydrogen atom, [H] | 73.9 |
| C-H | C#C[CH]C=CCC=[N+]=[N-] + hydrogen atom, [H] | 78.9 |
| C-C | [CH]=CCC#C + [CH2]C=[N+]=[N-] | 83.5 |
| C-C | C#C[CH2] + [CH]=CCC=[N+]=[N-] | 90.1 |
| C-H | C#CCC=CC[C]=[N+]=[N-] + hydrogen atom, [H] | 96.0 |
| C-H | C#CCC=[C]CC=[N+]=[N-] + hydrogen atom, [H] | 109.3 |
| C-H | C#CC[C]=CCC=[N+]=[N-] + hydrogen atom, [H] | 110.0 |
| C-C | [C]#C + [CH2]C=CCC=[N+]=[N-] | 110.4 |
| C-H | [C]#CCC=CCC=[N+]=[N-] + hydrogen atom, [H] | 133.4 |

## C#CCC=CCN(C)C

| bond | radicals formed | bond dissociation enthalpy (kcal/mol) |
| --- | --- | --- |
| C-N | C#CCC=C[CH2] + C[N]C | 65.4 |
| C-H | C#C[CH]C=CCN(C)C + hydrogen atom, [H] | 78.6 |
| C-N | C#CCC=CC[N]C + methyl radical, [CH3] | 78.9 |
| C-H | C#CCC=C[CH]N(C)C + hydrogen atom, [H] | 79.6 |
| C-C | C#C[CH2] + [CH]=CCN(C)C | 89.9 |
| C-H | C#CCC=CCN([CH2])C + hydrogen atom, [H] | 92.8 |
| C-C | [CH]=CCC#C + [CH2]N(C)C | 93.8 |
| C-H | C#CC[C]=CCN(C)C + hydrogen atom, [H] | 109.8 |
| C-C | [C]#C + [CH2]C=CCN(C)C | 110.1 |
| C-H | C#CCC=[C]CN(C)C + hydrogen atom, [H] | 110.3 |
| C-H | [C]#CCC=CCN(C)C + hydrogen atom, [H] | 133.4 |

## C#CCC=CCP(C)(C)=O

| bond | radicals formed | bond dissociation enthalpy (kcal/mol) |
| --- | --- | --- |
| C-P | C#CCC=C[CH2] + C[P](C)=O | 71.6 |
| C-H | C#C[CH]C=CCP(C)(C)=O + hydrogen atom, [H] | 78.3 |
| C-P | C#CCC=CC[P](C)=O + methyl radical, [CH3] | 86.6 |
| C-H | C#CCC=C[CH]P(C)(C)=O + hydrogen atom, [H] | 87.5 |
| C-C | C#C[CH2] + [CH]=CCP(C)(C)=O | 90.0 |
| C-C | [CH]=CCC#C + [CH2]P(C)(C)=O | 102.9 |
| C-H | C#CCC=CCP([CH2])(C)=O + hydrogen atom, [H] | 103.0 |
| C-H | C#CCC=[C]CP(C)(C)=O + hydrogen atom, [H] | 109.0 |
| C-C | [C]#C + [CH2]C=CCP(C)(C)=O | 109.8 |
| C-H | C#CC[C]=CCP(C)(C)=O + hydrogen atom, [H] | 110.1 |
| C-H | [C]#CCC=CCP(C)(C)=O + hydrogen atom, [H] | 133.5 |

## C#CCC=CCS(C)(=O)=O

| bond | radicals formed | bond dissociation enthalpy (kcal/mol) |
| --- | --- | --- |
| C-S | C#CCC=C[CH2] + C[S](=O)=O | 58.4 |
| C-S | C#CCC=CC[S](=O)=O + methyl radical, [CH3] | 72.2 |
| C-H | C#C[CH]C=CCS(C)(=O)=O + hydrogen atom, [H] | 78.7 |
| C-H | C#CCC=C[CH]S(C)(=O)=O + hydrogen atom, [H] | 87.8 |
| C-C | C#C[CH2] + [CH]=CCS(C)(=O)=O | 90.2 |
| C-H | C#CCC=CCS([CH2])(=O)=O + hydrogen atom, [H] | 104.6 |
| C-C | [CH]=CCC#C + [CH2]S(C)(=O)=O | 105.7 |
| C-C | [C]#C + [CH2]C=CCS(C)(=O)=O | 109.6 |
| C-H | C#CC[C]=CCS(C)(=O)=O + hydrogen atom, [H] | 110.0 |
| C-H | C#CCC=[C]CS(C)(=O)=O + hydrogen atom, [H] | 110.6 |
| C-H | [C]#CCC=CCS(C)(=O)=O + hydrogen atom, [H] | 133.7 |

## C#CCC=CC[N+](=O)[O-]

| bond | radicals formed | bond dissociation enthalpy (kcal/mol) |
| --- | --- | --- |
| C-N | C#CCC=C[CH2] + O=[N+][O-] | 46.4 |
| C-H | C#C[CH]C=CC[N+](=O)[O-] + hydrogen atom, [H] | 79.2 |
| C-H | C#CCC=C[CH][N+](=O)[O-] + hydrogen atom, [H] | 84.5 |
| C-C | C#C[CH2] + [CH]=CC[N+](=O)[O-] | 90.6 |
| C-C | [CH]=CCC#C + [CH2][N+](=O)[O-] | 101.8 |
| C-C | [C]#C + [CH2]C=CC[N+](=O)[O-] | 110.1 |
| C-H | C#CC[C]=CC[N+](=O)[O-] + hydrogen atom, [H] | 110.2 |
| C-H | C#CCC=[C]C[N+](=O)[O-] + hydrogen atom, [H] | 111.7 |
| C-H | [C]#CCC=CC[N+](=O)[O-] + hydrogen atom, [H] | 133.7 |